Calculated geometry (isolated molecules, Å, at the energy minimum):

24
C9H12O2S
C 2.0020 -1.4950 1.9899
H 1.8319 -2.5186 1.6763
C -0.0239 -1.6575 -0.2683
H -1.6769 -2.1822 0.9280
H 2.5280 -0.2359 3.5962
C -1.4323 2.9874 -2.4643
O -0.2537 3.2431 -2.3644
H -1.9623 0.1486 -0.6248
H -1.7442 4.4603 -3.5617
H 0.5937 -1.9201 -1.1212
H -3.1561 1.7186 -2.0087
C 0.3534 -0.4030 0.4436
O -2.2799 3.7490 -3.1901
H -1.2895 -3.3316 -0.4677
H 2.4861 -2.0463 3.9645
C -2.0996 1.8527 -1.8363
C 2.3560 -1.2468 3.2498
S 0.2564 1.0438 -0.6769
C 1.7990 -0.4318 0.9562
C -1.4275 0.9840 -1.0596
H -0.3215 -0.2291 1.2833
H 2.4619 -0.6029 0.1029
H 2.0516 0.5438 1.3741
C -1.0527 -2.4305 0.0791
SMILES: C=CC[C@H](C=C)S/C=C\C(=O)O

30
C11H18S
H -0.0208 2.5331 -3.9338
H 0.5210 -0.4967 2.9518
C -2.1236 -1.0130 2.2176
C -0.9256 -0.6906 1.3172
H 1.6728 2.3196 -4.3851
C 0.2052 2.0420 -1.2959
C 0.3774 -0.9727 1.9868
H -0.7426 2.5215 -1.5225
C 1.3336 2.3399 -2.2427
S -1.0548 1.0852 0.9047
H -2.0252 -0.4293 3.1378
H 1.5159 3.4192 -2.1907
C 0.9039 2.0181 -3.6742
C 1.3404 -1.7318 1.4642
H 2.9764 1.8837 -0.8942
H 1.2164 -2.2071 0.4996
H 2.2704 -1.8990 1.9881
H 3.4106 1.8937 -2.6038
C -2.2049 -2.4727 2.5388
H -4.0922 -2.8480 1.6818
C -3.2353 -3.2492 2.2074
H 2.4972 0.5417 -1.9372
H -1.0039 -1.2584 0.3887
H -1.3577 -2.9051 3.0596
H 1.1928 0.7417 0.0560
C 2.6295 1.6242 -1.8937
H -3.2508 -4.3004 2.4555
C 0.2800 1.2556 -0.2188
H 0.7354 0.9462 -3.7865
H -3.0415 -0.6914 1.7234
SMILES: C=CC[C@H](C=C)S/C=C/C(C)C

26
C10H14OS
H 0.1301 1.3340 -4.3604
H 1.2751 2.3106 1.3793
H 1.0883 -1.0061 3.2016
H -0.1840 -4.0730 2.2900
H -0.2151 2.9691 2.2521
S -0.4750 -0.9665 -0.1273
H -0.4386 -1.7030 2.6736
C 0.4624 -0.3074 1.2977
H 2.2778 -2.4695 1.4269
C -0.2123 0.8981 1.8601
C 0.3088 2.1243 1.8298
C 1.2901 -2.6374 1.8440
O -0.3881 2.7184 -2.8534
C -0.3855 0.3975 -1.2143
C 0.5640 -1.4262 2.3393
H 1.3694 -4.7179 1.5245
H -1.8287 2.8885 -4.4068
H -0.4371 -0.7171 -3.0034
C -0.4600 1.4278 -3.4549
H -2.4347 2.1557 -2.8260
H 1.4613 -0.0452 0.9433
C -0.4241 0.2638 -2.5430
C -1.6069 2.3440 -3.4980
C 0.8017 -3.8749 1.8897
H -0.3501 1.3837 -0.7662
H -1.1888 0.7287 2.3017
SMILES: C=CC[C@H](C=C)S/C=C/[C@H]1CO1